Enthalpies of isomers of C15H25N3O2S, computed (isolated molecules, 298.15 K, machine-learned potential, ±1.3 kJ/mol)

isomer: ΔH relative to the lowest isomer listed (kJ/mol)
- CO[C@H]1SC[C@@H](CC(=O)c2cnc[nH]2)[C@@H](C(C)(C)C)N1C: 7
- CO[C@H]1SC[C@H](CC(=O)c2cnc[nH]2)[C@@H](C(C)(C)C)N1C: 2
- CO[C@H]1SC[C@@H](CC(=O)c2cnc[nH]2)[C@H](C(C)(C)C)N1C: 2
- CO[C@H]1SC[C@H](CC(=O)c2cnc[nH]2)[C@H](C(C)(C)C)N1C: 0